# Bonds broken and formed (calculated, isolated molecules, 298.15 K, bond dissociation enthalpies in kJ/mol, ±2 kJ/mol)

[N-]=[N+]=NCCCc1ccccc1 + Br (hydrogen bromide) -> [N-]=[N+]=NC(Br)CCc1ccccc1 + [H][H] (hydrogen); broken C-H in [N-]=[N+]=NCCCc1ccccc1 382.6, Br-H in Br (hydrogen bromide) 364.7; formed C-Br in [N-]=[N+]=NC(Br)CCc1ccccc1 266.4, H-H in [H][H] (hydrogen) 435.4; ΔH 747.3 - 701.8 = 45.5 kJ/mol

[N-]=[N+]=NCCOc1ccccc1 + C (methane) -> CN=[N+]=[N-] (methyl azide) + CCOc1ccccc1; broken N-C in [N-]=[N+]=NCCOc1ccccc1 306.5, C-H in C (methane) 438.0; formed N-C in CN=[N+]=[N-] (methyl azide) 296.9, C-H in CCOc1ccccc1 430.2; ΔH 744.5 - 727.1 = 17.4 kJ/mol

[N-]=[N+]=NCCS + F (hydrogen fluoride) -> [N-]=[N+]=NCCF + S (hydrogen sulfide); broken C-S in [N-]=[N+]=NCCS 316.6, F-H in F (hydrogen fluoride) 570.3; formed C-F in [N-]=[N+]=NCCF 473.1, S-H in S (hydrogen sulfide) 380.5; ΔH 886.9 - 853.6 = 33.3 kJ/mol

[N-]=[N+]=NCCc1ccc(C(F)(F)F)cc1 + N (ammonia) -> Nc1ccc(C(F)(F)F)cc1 + CCN=[N+]=[N-]; broken C-C in [N-]=[N+]=NCCc1ccc(C(F)(F)F)cc1 437.8, N-H in N (ammonia) 448.6; formed C-N in Nc1ccc(C(F)(F)F)cc1 441.8, C-H in CCN=[N+]=[N-] 429.9; ΔH 886.4 - 871.7 = 14.7 kJ/mol

CC#CC(C)OO + N (ammonia) -> NO (hydroxylamine) + CC#CC(C)O; broken O-O in CC#CC(C)OO 195.6, N-H in N (ammonia) 448.6; formed O-N in NO (hydroxylamine) 265.9, O-H in CC#CC(C)O 449.1; ΔH 644.2 - 715.0 = -70.8 kJ/mol